Computed conformers of CS(=O)(=O)c1c(O)cc2c(c1F)[C@H](O)SC[C@H]2O (gas phase, atoms numbered as in the SMILES, hydrogens last, machine-learned potential, ±0.4 kJ/mol)

| conformer | shape | ΔE (kJ/mol) |
| --- | --- | --- |
| 1 | C1-S2-C5-C6 -117°; C5-C6-O7-H22 0°; C10-C13-O14-H25 178°; C16-C17-O18-H29 58°; hydrogen bond O7-H···O3 1.72 Å | 0.00 |
| 2 | C1-S2-C5-C6 116°; C5-C6-O7-H22 0°; C10-C13-O14-H25 177°; C16-C17-O18-H29 57°; hydrogen bond O7-H···O4 1.72 Å | 2.18 |
| 3 | C1-S2-C5-C6 -116°; C5-C6-O7-H22 0°; C10-C13-O14-H25 -170°; C16-C17-O18-H29 -74°; hydrogen bond O7-H···O4 1.72 Å | 8.32 |
| 4 | C1-S2-C5-C6 -116°; C5-C6-O7-H22 0°; C10-C13-O14-H25 -169°; C16-C17-O18-H29 56°; hydrogen bond O7-H···O3 1.72 Å | 8.47 |
| 5 | C1-S2-C5-C6 -116°; C5-C6-O7-H22 0°; C10-C13-O14-H25 -180°; C16-C17-O18-H29 -61°; hydrogen bond O7-H···O4 1.72 Å | 15.20 |